**Computed bond dissociation enthalpy by substituent (isolated molecules, 298.15 K, ±2 kJ/mol)**

substituent: molecule, product, bond dissociation enthalpy (kJ/mol)
- methyl: C=Cc1ccc2c(C)c[nH]c2c1, C=Cc1[c]c2[nH]cc(C)c2cc1 + [H], 473.1
- mercapto: C=Cc1ccc2c(S)c[nH]c2c1, C=Cc1[c]c2[nH]cc(S)c2cc1 + [H], 473.6
- isopropyl: C=Cc1ccc2c(C(C)C)c[nH]c2c1, C=Cc1[c]c2[nH]cc(C(C)C)c2cc1 + [H], 473.9
- carbamoyl: C=Cc1ccc2c(C(N)=O)c[nH]c2c1, C=Cc1[c]c2[nH]cc(C(N)=O)c2cc1 + [H], 474.0
- aminomethyl: C=Cc1ccc2c(CN)c[nH]c2c1, C=Cc1[c]c2[nH]cc(CN)c2cc1 + [H], 474.3
- vinyl: C=Cc1ccc2c(C=C)c[nH]c2c1, C=Cc1[c]c2[nH]cc(C=C)c2cc1 + [H], 474.5
- phenyl: C=Cc1ccc2c(-c3ccccc3)c[nH]c2c1, C=Cc1[c]c2[nH]cc(-c3ccccc3)c2cc1 + [H], 474.6
- acetamido: C=Cc1ccc2c(NC(C)=O)c[nH]c2c1, C=Cc1[c]c2[nH]cc(NC(C)=O)c2cc1 + [H], 475.5
- bromo: C=Cc1ccc2c(Br)c[nH]c2c1, C=Cc1[c]c2[nH]cc(Br)c2cc1 + [H], 475.5
- nitro: C=Cc1ccc2c([N+](=O)[O-])c[nH]c2c1, C=Cc1[c]c2[nH]cc([N+](=O)[O-])c2cc1 + [H], 475.6
- chloro: C=Cc1ccc2c(Cl)c[nH]c2c1, C=Cc1[c]c2[nH]cc(Cl)c2cc1 + [H], 475.7
- hydroxy: C=Cc1ccc2c(O)c[nH]c2c1, C=Cc1[c]c2[nH]cc(O)c2cc1 + [H], 476.7

- methoxy: COc1ccc(Br)cc1, COc1c[c]c(Br)cc1 + [H], 476.0
- acetyl: CC(=O)c1ccc(Br)cc1, CC(=O)c1c[c]c(Br)cc1 + [H], 477.2
- 2-oxopropyl: CC(=O)Cc1ccc(Br)cc1, CC(=O)Cc1c[c]c(Br)cc1 + [H], 477.2
- bromo: Brc1ccc(Br)cc1, Brc1[c]cc(Br)cc1 + [H], 477.6
- acetoxy: CC(=O)Oc1ccc(Br)cc1, CC(=O)Oc1c[c]c(Br)cc1 + [H], 477.8
- formyl: O=Cc1ccc(Br)cc1, O=Cc1c[c]c(Br)cc1 + [H], 477.8
- chloro: Clc1ccc(Br)cc1, Clc1c[c]c(Br)cc1 + [H], 478.0
- phosphono: O=P(O)(O)c1ccc(Br)cc1, O=P(O)(O)c1c[c]c(Br)cc1 + [H], 478.2
- azido: [N-]=[N+]=Nc1ccc(Br)cc1, [N-]=[N+]=Nc1c[c]c(Br)cc1 + [H], 478.3
- fluoro: Fc1ccc(Br)cc1, Fc1c[c]c(Br)cc1 + [H], 478.3
- methylsulfonyloxy: CS(=O)(=O)Oc1ccc(Br)cc1, CS(=O)(=O)Oc1c[c]c(Br)cc1 + [H], 478.7
- azidocarbonyl: [N-]=[N+]=NC(=O)c1ccc(Br)cc1, [N-]=[N+]=NC(=O)c1c[c]c(Br)cc1 + [H], 478.9

- aminomethyl: NCCNC(=O)NCS, [NH]CCN + O=[C]NCS, 396.9
- cyano: N#CCNC(=O)NCS, N#CC[NH] + O=[C]NCS, 399.7
- isopropyl: CC(C)CNC(=O)NCS, CC(C)C[NH] + O=[C]NCS, 400.0
- chloro: O=C(NCS)NCCl, O=[C]NCS + [NH]CCl, 400.7
- amino: NCNC(=O)NCS, [NH]CN + O=[C]NCS, 400.8
- carboxy: O=C(O)CNC(=O)NCS, [NH]CC(=O)O + O=[C]NCS, 400.9
- methoxycarbonyl: COC(=O)CNC(=O)NCS, COC(=O)C[NH] + O=[C]NCS, 401.0
- tert-butyl: CC(C)(C)CNC(=O)NCS, CC(C)(C)C[NH] + O=[C]NCS, 401.3
- methyl: CCNC(=O)NCS, CC[NH] + O=[C]NCS, 401.3
- mercapto: O=C(NCS)NCS, O=[C]NCS + [NH]CS, 403.4
- methylsulfonyl: CS(=O)(=O)CNC(=O)NCS, CS(=O)(=O)C[NH] + O=[C]NCS, 409.5
- acetoxy: CC(=O)OCNC(=O)NCS, CC(=O)OC[NH] + O=[C]NCS, 413.8